**Enthalpies of isomers, calculated (gas phase, 298.15 K, machine-learned potential, ±0.4 kcal/mol)**

**C7H5N7O2**

isomer: enthalpy above the lowest of these (kcal/mol)
- O/N=C/C(=N/O)c1nncc2nncnc12: 0.0
- O/N=C(\C=N\O)c1nncc2nncnc12: 1.0
- O/N=C\C(=N\O)c1nncc2nncnc12: 2.0
- O/N=C\C(=N/O)c1nncc2nncnc12: 3.0

**C6H11NO**

- C=CCCNC(C)=O: 0.0
- CC/C(=N\C)C(C)=O: 9.3
- C=C(C)C/C(O)=N\C: 12.6
- C/N=C(/O)CC1CC1: 22.3
- C/N=C(/CO)C1CC1: 32.5
- C/N=C(\C)C[C@H]1CO1: 37.7

**C7H9NO2**

- CC(=O)OC1C=CNC=C1: 0.0
- COCc1ccnc(O)c1: 0.2
- OCc1ccc(CO)nc1: 0.6
- C=C[C@H](C#N)OC(=O)CC: 9.1
- C#CCC(=O)CNC(C)=O: 22.9
- NC[C@H]1Cc2ccoc2O1: 27.8
- C#CCC/N=C/CC(=O)O: 30.4
- COc1ccc([C@H]2CO2)[nH]1: 36.8
- C#CCN(C)C(=O)CC=O: 39.6
- C#CCCC(=O)C(=O)CN: 41.7
- C#CC[C@H]1N[C@@H]1C(=O)OC: 51.0
- C#CC/C(C[C@H]1CO1)=N/O: 95.5

**C8H16N2O**

- CC(=O)N[C@H]1CCCC[C@H]1N: 0.0
- CC(=O)NC/N=C/CC(C)C: 17.3
- C=CCN(C)C(=O)CN(C)C: 44.8
- NN[C@H]1CC[C@H]2COC[C@H]2C1: 49.2
- CO/C(CC1CCC1)=N/CN: 52.4